Calculated tautomeric equilibria (gas phase, 298.15 K, from a machine-learned potential, ±0.4 kcal/mol)

| tautomer A | tautomer B | ΔH (A to B) (kcal/mol) | ΔG (A to B) (kcal/mol) |
| --- | --- | --- | --- |
| CN=C(CN)CC(C)=O | CNC(=CC(C)=O)CN | -6.4 | -6.6 |
| CN=C(CN)CC(C)=O | C=C(O)CC(CN)=NC | 9.8 | 11.4 |
| CN=C(CN)CC(C)=O | C=C(O)C=C(CN)NC | 11.4 | 13.2 |
| CN=C(CN)CC(C)=O | CN=C(C=C(C)O)CN | -0.8 | -0.3 |